Proton affinities (calculated, gas phase, 298.15 K, ±2 kJ/mol)

**CC1CN(Cc2ccccc2)CCO1**

| ion formed | atom | proton affinity (kJ/mol) |
| --- | --- | --- |
| CC1C[NH+](Cc2ccccc2)CCO1 | N | 966.6 |
| CC1CN(Cc2ccccc2)CC[OH+]1 | O | 839.7 |

**CC1CN(Cl)CCO1**

| ion formed | atom | proton affinity (kJ/mol) |
| --- | --- | --- |
| CC1C[NH+](Cl)CCO1 | N | 876.6 |
| CC1CN(Cl)CC[OH+]1 | O | 802.5 |

**CC1CN(F)CCO1**

| ion formed | atom | proton affinity (kJ/mol) |
| --- | --- | --- |
| CC1C[NH+](F)CCO1 | N | 860.2 |
| CC1CN(F)CC[OH+]1 | O | 795.2 |

**CC1CN(N(C)C)CCO1**

| ion formed | atom | proton affinity (kJ/mol) |
| --- | --- | --- |
| CC1C[NH+](N(C)C)CCO1 | N | 946.7 |
| CC1CN([NH+](C)C)CCO1 | N | 945.0 |

**CC1CN(N)CCO1**

| ion formed | atom | proton affinity (kJ/mol) |
| --- | --- | --- |
| CC1C[NH+](N)CCO1 | N | 927.0 |
| CC1CN([NH3+])CCO1 | N | 894.0 |
| CC1CN(N)CC[OH+]1 | O | 825.5 |

**CC1CN(S)CCO1**

| ion formed | atom | proton affinity (kJ/mol) |
| --- | --- | --- |
| CC1C[NH+](S)CCO1 | N | 889.1 |
| CC1CN(S)CC[OH+]1 | O | 807.2 |
| CC1CN([SH2+])CCO1 | S | 794.8 |

**CC1CNCCO1**

| ion formed | atom | proton affinity (kJ/mol) |
| --- | --- | --- |
| CC1C[NH2+]CCO1 | N | 931.7 |
| CC1CNCC[OH+]1 | O | 827.6 |

**CCC1CN(Br)CCO1**

| ion formed | atom | proton affinity (kJ/mol) |
| --- | --- | --- |
| CCC1C[NH+](Br)CCO1 | N | 892.5 |
| CCC1CN(Br)CC[OH+]1 | O | 812.4 |

**CCC1CN(C#N)CCO1**

| ion formed | atom | proton affinity (kJ/mol) |
| --- | --- | --- |
| CCC1CN(C#[NH+])CCO1 | N | 863.2 |
| CCC1C[NH+](C#N)CCO1 | N | 801.5 |
| CCC1CN(C#N)CC[OH+]1 | O | 784.6 |

**CCC1CN(C(=O)O)CCO1**

| ion formed | atom | proton affinity (kJ/mol) |
| --- | --- | --- |
| CCC1CN(C(O)=[OH+])CCO1 | O | 861.2 |
| CCC1CN(C(=O)O)CC[OH+]1 | O | 810.7 |

**CCC1CN(C(=O)OC)CCO1**

| ion formed | atom | proton affinity (kJ/mol) |
| --- | --- | --- |
| CCC1CN(C(=[OH+])OC)CCO1 | O | 878.1 |
| CCC1CN(C(=O)OC)CC[OH+]1 | O | 823.7 |
| CCC1CN(C(=O)[OH+]C)CCO1 | O | 763.1 |

**CCC1CN(C)CCO1**

| ion formed | atom | proton affinity (kJ/mol) |
| --- | --- | --- |
| CCC1C[NH+](C)CCO1 | N | 952.2 |
| CCC1CN(C)CC[OH+]1 | O | 839.3 |